## Calculated heats of reaction (isolated molecules, 298.15 K, ±0.5 kcal/mol)

reaction: ΔH (kcal/mol)
CS(=O)CC#N + O (water) ⇌ CS(=O)CC(N)=O: -23.3
CS(=O)CC#N + C (methane) ⇌ C#N (hydrogen cyanide) + CCS(C)=O: 5.6
CS(=O)CC#N + ClCl (chlorine) ⇌ CS(=O)C(Cl)C#N + Cl (hydrogen chloride): -21.5
CS(=O)CC#N + C (methane) ⇌ CC#N (acetonitrile) + CS(C)=O (dimethyl sulfoxide): -1.7
CS(=O)CC#N + ClCl (chlorine) ⇌ N#CCS(=O)CCl + Cl (hydrogen chloride): -24.0
C[Si](C)(C)CC#N + O (water) ⇌ C[Si](C)(C)CC(N)=O: -16.0
C[Si](C)(C)CC#N + ClCl (chlorine) ⇌ C[Si](C)(C)C(Cl)C#N + Cl (hydrogen chloride): -22.3
C[Si](C)(C)CC#N + ClCl (chlorine) ⇌ C[Si](C)(CCl)CC#N + Cl (hydrogen chloride): -25.1
C[Si](C)(C)CC#N + C (methane) ⇌ C#N (hydrogen cyanide) + CC[Si](C)(C)C: 14.5
C[Si](C)(C)CC#N + C (methane) ⇌ CC#N (acetonitrile) + C[Si](C)(C)C: 3.3
N#CCB(O)O + C (methane) ⇌ CB(O)O + CC#N (acetonitrile): 3.5
N#CCB(O)O + ClCl (chlorine) ⇌ N#CC(Cl)B(O)O + Cl (hydrogen chloride): -20.0
N#CCB(O)O + O (water) ⇌ NC(=O)CB(O)O: -20.2
N#CCB(O)O + C (methane) ⇌ C#N (hydrogen cyanide) + CCB(O)O: 13.9
N#CCC(F)(F)F + C (methane) ⇌ CCC#N + FC(F)F (fluoroform): 3.2
N#CCC(F)(F)F + ClCl (chlorine) ⇌ N#CC(Cl)C(F)(F)F + Cl (hydrogen chloride): -18.6
N#CCC(F)(F)F + O (water) ⇌ NC(=O)CC(F)(F)F: -20.2
N#CCC(F)(F)F + C (methane) ⇌ CC#N (acetonitrile) + CC(F)(F)F: -5.7
N#CCC(F)F + C (methane) ⇌ CC#N (acetonitrile) + CC(F)F: -3.1
N#CCC(F)F + C (methane) ⇌ C#N (hydrogen cyanide) + CCC(F)F: 5.2
N#CCC(F)F + O (water) ⇌ NC(=O)CC(F)F: -19.8
N#CCC(F)F + ClCl (chlorine) ⇌ N#CC(Cl)C(F)F + Cl (hydrogen chloride): -20.4
N#CCC(F)F + ClCl (chlorine) ⇌ N#CCC(F)(F)Cl + Cl (hydrogen chloride): -28.1
N#CCc1ccncc1 + ClCl (chlorine) ⇌ N#CC(Cl)c1ccncc1 + Cl (hydrogen chloride): -22.9
N#CCc1ccncc1 + ClCl (chlorine) ⇌ N#CCc1ccnc(Cl)c1 + Cl (hydrogen chloride): -31.3
N#CCc1ccncc1 + O (water) ⇌ NC(=O)Cc1ccncc1: -18.9
N#CCc1ccncc1 + C (methane) ⇌ C#N (hydrogen cyanide) + CCc1ccncc1: 6.6
N#CCc1ccncc1 + ClCl (chlorine) ⇌ N#CCc1ccncc1Cl + Cl (hydrogen chloride): -30.0
N#CCc1ccncc1 + O[N+](=O)[O-] (nitric acid) ⇌ N#CCc1ccncc1[N+](=O)[O-] + O (water): -26.8
N#CCc1ccncc1 + C (methane) ⇌ CC#N (acetonitrile) + Cc1ccncc1: -1.6
N#CCc1ccncc1 + O[N+](=O)[O-] (nitric acid) ⇌ N#CCc1ccnc([N+](=O)[O-])c1 + O (water): -28.8